## Computed geometry and vibrations of CC[C@H]1CC[C@@H](S(C)(=O)=O)CC1, C9H18O2S (isolated molecules, Å, at the energy minimum)

30
CC[C@H]1CC[C@@H](S(C)(=O)=O)CC1
H -1.3703 -2.5082 -1.9625
C -0.9400 -0.5216 1.5881
H 0.4784 0.7093 2.6340
H -1.0536 -0.8971 -2.5699
H -2.0447 -1.7647 0.2350
H 0.3884 0.6768 -1.2543
C -1.3463 -0.9275 0.1755
H 1.7432 -0.4465 -1.2824
S -0.6685 2.1749 1.3030
H 0.3530 -2.1734 -0.1968
C -0.5887 -1.7521 -2.0706
C -0.1427 -1.3185 -0.6776
C 0.5856 3.3546 1.7144
H 0.1418 -2.6873 -3.8830
H -0.4934 -1.3824 2.0934
C 0.5314 -2.3108 -2.9382
H 0.8900 3.2179 2.7480
H 1.8487 -0.5231 1.1391
O -0.9605 2.3278 -0.0958
C 0.1131 0.5901 1.6107
C 1.2803 0.2852 0.6699
O -1.7246 2.3233 2.2647
H -1.8725 -0.1026 -0.3102
H 1.9594 1.1368 0.6045
C 0.8500 -0.1592 -0.7261
H 1.4238 3.2603 1.0311
H -1.8061 -0.2170 2.1743
H 0.1094 4.3240 1.5868
H 1.2781 -1.5532 -3.1709
H 1.0372 -3.1356 -2.4341

Frequencies (harmonic, cm-1): 34, 54, 88, 163, 174, 193, 220, 230, 252, 260, 308, 327, 370, 383, 429, 454, 475, 496, 516, 614, 722, 765, 772, 792, 830, 885, 918, 934, 947, 966, 973, 1002, 1030, 1059, 1062, 1110, 1117, 1136, 1151, 1174, 1183, 1226, 1244, 1287, 1302, 1324, 1330, 1340, 1350, 1355, 1364, 1375, 1386, 1397, 1402, 1416, 1418, 1461, 1465, 1485, 1490, 1495, 1497, 1505, 1509, 1516, 2974, 3021, 3025, 3030, 3035, 3037, 3048, 3052, 3060, 3064, 3077, 3084, 3098, 3102, 3108, 3118, 3167, 3180
Zero-point energy: 699 kJ/mol
Entropy at 298.15 K (vibrations below 60 cm^-1 counted as 60): 466.8 J/(mol K)
Rotational constants (GHz): 1.728, 0.473, 0.451